Calculated proton affinities (gas phase, 298.15 K, ±0.5 kcal/mol)

**N#CCC(=O)NCC=O**

ion formed          atom  proton affinity (kcal/mol)
N#CCC(=[OH+])NCC=O  O     199.3
[NH+]#CCC(=O)NCC=O  N     189.0

**N#CCc1ccn[nH]1**

ion formed          atom  proton affinity (kcal/mol)
N#CCc1cc[nH+][nH]1  N     211.5
[NH+]#CCc1ccn[nH]1  N     184.3